Cross cut from germanium, Ge32H44, heated, 1.5 ps at each temperature, calculated

| temperature (K) | bonds left from before heating | pieces | outcome |
| --- | --- | --- | --- |
| 300 | 100% | 1 | holds its shape |
| 700 | 100% | 1 | holds its shape |
| 1100 | 100% | 1 | holds its shape |
| 1600 | 100% | 1 | bends but holds |
| 2200 | 96% | 1 | bends but holds |


Snowman cut from silicon, H56Si65, heated, 1.5 ps at each temperature

| temperature (K) | bonds left from before heating | pieces | outcome |
| --- | --- | --- | --- |
| 300 | 100% | 1 | holds its shape |
| 700 | 100% | 1 | holds its shape |
| 1100 | 100% | 1 | holds its shape |
| 1600 | 100% | 1 | holds its shape |
| 2200 | 100% | 1 | holds its shape |